Bond dissociation enthalpy by substituent (computed, isolated molecules, 298.15 K, ±2 kJ/mol):

| substituent | molecule | product | bond dissociation enthalpy (kJ/mol) |
| --- | --- | --- | --- |
| 4-pyridyl | CC(=O)OC(O)Cc1ccncc1 | CC(=O)O[CH]O + [CH2]c1ccncc1 | 335 |
| carboxymethyl | CC(=O)OC(O)CCC(=O)O | CC(=O)O[CH]O + [CH2]CC(=O)O | 384 |
| H | CC(=O)OC(C)O | CC(=O)O[CH]O + [CH3] | 386 |
| acetoxy | CC(=O)OCC(O)OC(C)=O | [CH2]OC(C)=O + CC(=O)O[CH]O | 373 |
| 4-methylphenyl | CC(=O)OC(O)Cc1ccc(C)cc1 | CC(=O)O[CH]O + [CH2]c1ccc(C)cc1 | 332 |
| methyl | CCC(O)OC(C)=O | [CH2]C + CC(=O)O[CH]O | 382 |